Calculated bond lengths and angles (gas phase, atoms numbered as in the SMILES, hydrogens last)

CCCO/C=C\C(C)C:

bond	length (Å)
C1-C2	1.521
C2-C3	1.517
C3-O4	1.423
O4-C5	1.363
C5=C6	1.332
C6-C7	1.499
C7-C8	1.528
C7-C9	1.527
C1-H10	1.090
C1-H11	1.089
C1-H12	1.089
C2-H13	1.092
C2-H14	1.092
C3-H15	1.095
C3-H16	1.089
C5-H17	1.086
C6-H18	1.084
C7-H19	1.091
C8-H20	1.092
C8-H21	1.089
C8-H22	1.091
C9-H23	1.092
C9-H24	1.090
C9-H25	1.090

angle	value (degrees)
C1-C2-C3	112.4
C2-C3-O4	112.2
C3-O4-C5	113.9
O4-C5-C6	122.4
C5-C6-C7	125.2
C6-C7-C8	110.7
C6-C7-C9	110.4
C8-C7-C9	110.5

CCCO/C=C/CC#N:

bond	length (Å)
C1-C2	1.521
C2-C3	1.511
C3-O4	1.424
O4-C5	1.346
C5=C6	1.336
C6-C7	1.503
C7-C8	1.467
C8#N9	1.156
C1-H10	1.090
C1-H11	1.088
C1-H12	1.088
C2-H13	1.091
C2-H14	1.092
C3-H15	1.094
C3-H16	1.093
C5-H17	1.082
C6-H18	1.080
C7-H19	1.090
C7-H20	1.091

angle	value (degrees)
C1-C2-C3	112.8
C2-C3-O4	108.0
C3-O4-C5	116.3
O4-C5-C6	127.8
C5-C6-C7	120.7
C6-C7-C8	112.0
C7-C8-N9	179.0

CCCO/C=C/CC(C)=O:

bond	length (Å)
C1-C2	1.521
C2-C3	1.511
C3-O4	1.422
O4-C5	1.350
C5=C6	1.337
C6-C7	1.502
C7-C8	1.519
C8-C9	1.506
C8=O10	1.211
C1-H11	1.088
C1-H12	1.088
C1-H13	1.090
C2-H14	1.092
C2-H15	1.091
C3-H16	1.095
C3-H17	1.093
C5-H18	1.082
C6-H19	1.081
C7-H20	1.091
C7-H21	1.089
C9-H22	1.091
C9-H23	1.085
C9-H24	1.089

angle	value (degrees)
C1-C2-C3	112.8
C2-C3-O4	108.0
C3-O4-C5	116.2
O4-C5-C6	128.0
C5-C6-C7	121.7
C6-C7-C8	109.5
C7-C8-C9	116.5
C7-C8-O10	121.2
C9-C8-O10	122.3

CCCO/C=C\CC(C)=O:

bond	length (Å)
C1-C2	1.522
C2-C3	1.510
C3-O4	1.425
O4-C5	1.359
C5=C6	1.334
C6-C7	1.501
C7-C8	1.520
C8-C9	1.507
C8=O10	1.211
C1-H11	1.088
C1-H12	1.088
C1-H13	1.090
C2-H14	1.091
C2-H15	1.091
C3-H16	1.093
C3-H17	1.095
C5-H18	1.084
C6-H19	1.080
C7-H20	1.088
C7-H21	1.090
C9-H22	1.085
C9-H23	1.091
C9-H24	1.089

angle	value (degrees)
C1-C2-C3	112.7
C2-C3-O4	108.3
C3-O4-C5	114.4
O4-C5-C6	121.9
C5-C6-C7	123.8
C6-C7-C8	109.5
C7-C8-C9	116.2
C7-C8-O10	121.5
C9-C8-O10	122.3

CCCO/C=C/CCO:

bond	length (Å)
C1-C2	1.522
C2-C3	1.511
C3-O4	1.420
O4-C5	1.355
C5=C6	1.336
C6-C7	1.498
C7-C8	1.516
C8-O9	1.423
C1-H10	1.091
C1-H11	1.088
C1-H12	1.089
C2-H13	1.091
C2-H14	1.092
C3-H15	1.095
C3-H16	1.094
C5-H17	1.082
C6-H18	1.080
C7-H19	1.092
C7-H20	1.093
C8-H21	1.094
C8-H22	1.094
O9-H23	0.958

angle	value (degrees)
C1-C2-C3	112.6
C2-C3-O4	107.9
C3-O4-C5	116.1
O4-C5-C6	128.0
C5-C6-C7	121.4
C6-C7-C8	112.5
C7-C8-O9	107.7

CCCO/C=C/P(C)C:

bond	length (Å)
C1-C2	1.521
C2-C3	1.511
C3-O4	1.423
O4-C5	1.347
C5=C6	1.341
C6-P7	1.804
P7-C8	1.839
P7-C9	1.839
C1-H10	1.090
C1-H11	1.088
C1-H12	1.088
C2-H13	1.091
C2-H14	1.092
C3-H15	1.093
C3-H16	1.095
C5-H17	1.082
C6-H18	1.085
C8-H19	1.089
C8-H20	1.091
C8-H21	1.090
C9-H22	1.091
C9-H23	1.090
C9-H24	1.089

angle	value (degrees)
C1-C2-C3	112.7
C2-C3-O4	107.9
C3-O4-C5	116.5
O4-C5-C6	128.2
C5-C6-P7	118.9
C6-P7-C8	99.7
C6-P7-C9	99.7
C8-P7-C9	98.2